## Calculated geometry (gas phase, Å, at the energy minimum)

### N#CCc1cccnc1Br, C7H5BrN2

15
C7H5BrN2
H 0.626 -2.884 0.440
Br -0.223 1.929 -2.434
C -0.542 1.533 2.113
N -0.606 1.389 3.258
C 0.124 -0.800 0.645
C -0.089 0.393 -0.034
C 0.051 0.344 -1.425
H -1.408 2.053 0.291
H 0.030 -0.827 1.722
C 0.564 -1.863 -1.445
N 0.363 -0.726 -2.121
H 0.821 -2.727 -2.041
C -0.453 1.682 0.663
C 0.456 -1.947 -0.067
H 0.285 2.452 0.436

Rotational constants (GHz): 1.260, 0.748, 0.471

### CC(=O)Oc1cc(OC(C)=O)c(N(C)C)o1, C10H13NO5

29
C10H13NO5
H 2.674 1.663 3.482
H 2.149 -1.827 -1.527
H 1.634 3.066 3.278
H -1.819 1.837 0.361
C -1.439 -0.012 -0.735
H -5.246 0.624 -2.944
C -4.348 0.019 -2.899
C 1.833 1.834 1.549
H 0.573 -2.692 1.722
C -1.215 0.975 0.166
H 3.260 3.049 2.538
O -3.641 1.515 -1.147
O -0.482 -0.955 -0.725
C 2.390 2.455 2.792
H 2.725 -0.267 -0.885
H -4.597 -1.024 -2.724
C 1.264 -2.716 0.882
H 3.446 -1.781 -0.316
O -2.394 -0.303 -1.654
O 2.354 1.814 0.471
C 0.438 -0.577 0.249
H 0.822 -3.313 0.076
N 1.562 -1.350 0.465
C 2.521 -1.305 -0.638
C 0.013 0.584 0.792
H 2.188 -3.194 1.201
H -3.813 0.079 -3.845
C -3.467 0.530 -1.803
O 0.616 1.272 1.817

Rotational constants (GHz): 0.845, 0.315, 0.252

### F/C=C/Cc1ccncc1, C8H8FN

18
C8H8FN
H 1.058 -2.636 -1.768
H -1.785 -0.139 1.731
H -0.675 1.955 0.689
C -0.191 0.936 -1.654
C 0.533 -0.999 -0.484
H -0.197 0.704 -3.790
H 0.746 -1.541 0.427
H -0.554 1.955 -1.686
C -0.101 1.046 0.871
C 0.703 -1.615 -1.717
F -0.800 -0.848 3.988
H 0.815 0.183 3.348
C 0.076 0.316 -0.439
C -0.780 0.217 1.917
C 0.010 0.234 -2.837
H 0.878 1.361 1.238
C -0.185 -0.105 3.055
N 0.451 -1.024 -2.888

Rotational constants (GHz): 3.807, 0.615, 0.547

### COC[C@@H](Cl)CCCF, C6H12ClFO

21
C6H12ClFO
C 0.106 0.236 -0.764
O -0.018 -1.040 1.846
H 1.164 0.496 -0.853
H 1.325 0.528 1.692
H -0.568 1.730 -2.169
H 0.047 -0.847 -0.633
C 0.544 -1.599 3.013
C -0.652 0.655 -2.015
C 0.247 0.339 1.756
H 0.134 -1.126 3.910
F -0.826 0.326 -4.360
H 0.931 0.174 -3.404
H 1.631 -1.483 3.021
C -0.437 0.856 0.506
H -0.140 0.866 2.634
C -0.119 -0.063 -3.230
H 0.294 -2.655 3.018
H -1.510 0.692 0.585
H -1.712 0.420 -1.904
Cl -0.213 2.637 0.485
H -0.228 -1.143 -3.133

Rotational constants (GHz): 1.730, 0.589, 0.453